## Computed tautomeric equilibria (isolated molecules, 298.15 K, ±0.5 kcal/mol)

tautomer A,tautomer B,ΔH (A to B) (kcal/mol),ΔG (A to B) (kcal/mol)
COC(=O)N1CCC(c2ccccc2)C=C1O,COC(=O)N1CCC(c2ccccc2)CC1=O,-10.3,-11.1
COC(O)=CNCOC(C)=O,COC(=O)CNCOC(C)=O,-22.3,-21.6
C=C(O)OCNC=C(O)OC,COC(=O)CNCOC(C)=O,-52.4,-51.8
C=C(O)OCNCC(=O)OC,COC(=O)CNCOC(C)=O,-25.4,-25.2